Computed tautomeric equilibria (gas phase, 298.15 K, from a machine-learned potential, ±0.014 eV)

tautomer A: tautomer B | ΔH (A to B) (eV) | ΔG (A to B) (eV)
O=C(O)C1NC1O: OC(O)=C1NC1O | 1.771 | 1.719